Electron affinities of radicals (calculated, isolated molecules, 298.15 K, ±0.5 kcal/mol)

| radical | anion | electron affinity (kcal/mol) |
| --- | --- | --- |
| CC(=O)C1CC[C](C#N)CC1 | CC(=O)C1CC[C-](C#N)CC1 | 35.0 |
| [CH2]C(=O)OCC=C | C=CCOC([CH2-])=O | 41.7 |
| CC(=O)[C]1CCC(C#N)CC1 | CC(=O)[C-]1CCC(C#N)CC1 | 41.9 |
| [CH2]C(=O)C1CCC(C#N)CC1 | [CH2-]C(=O)C1CCC(C#N)CC1 | 51.0 |